# Conformers of C=C[C@H](CC#N)O/C=C\[SiH3] (computed, isolated molecules, atoms numbered as in the SMILES, hydrogens last, machine-learned potential, ±0.1 kcal/mol)

conformer	shape	ΔE (kcal/mol)
1	C1-C2-C3-C4 -114°; C2-C3-C4-C5 65°; C2-C3-O7-C8 -68°; C3-O7-C8-C9 -175°	0.00
2	C1-C2-C3-C4 122°; C2-C3-C4-C5 63°; C2-C3-O7-C8 -158°; C3-O7-C8-C9 -154°	0.35
3	C1-C2-C3-C4 -117°; C2-C3-C4-C5 -55°; C2-C3-O7-C8 -67°; C3-O7-C8-C9 -173°	0.49
4	C1-C2-C3-C4 -112°; C2-C3-C4-C5 -57°; C2-C3-O7-C8 -164°; C3-O7-C8-C9 -155°	1.46
5	C1-C2-C3-C4 -6°; C2-C3-C4-C5 73°; C2-C3-O7-C8 -157°; C3-O7-C8-C9 -152°	1.47